**Conformers (calculated, gas phase, atoms numbered as in the SMILES, hydrogens last, ±0.1 kcal/mol)**

C=COCC(=C)OC(F)(F)F

conformer  shape                                                                                       energy above the lowest (kcal/mol)
1          C1-C2-O3-C4 0°; C2-O3-C4-C5 180°; O3-C4-C5-C6 0°; C4-C5-O7-C8 180°; C5-O7-C8-F9 -180°       0.00
2          C1-C2-O3-C4 -1°; C2-O3-C4-C5 -178°; O3-C4-C5-C6 -114°; C4-C5-O7-C8 -175°; C5-O7-C8-F9 -63°  0.61
3          C1-C2-O3-C4 -7°; C2-O3-C4-C5 83°; O3-C4-C5-C6 7°; C4-C5-O7-C8 -176°; C5-O7-C8-F9 179°       0.61
4          C1-C2-O3-C4 1°; C2-O3-C4-C5 178°; O3-C4-C5-C6 -4°; C4-C5-O7-C8 59°; C5-O7-C8-F9 44°         1.28
5          C1-C2-O3-C4 1°; C2-O3-C4-C5 -77°; O3-C4-C5-C6 130°; C4-C5-O7-C8 176°; C5-O7-C8-F9 -178°     1.41

C=COCC(=C)[N+](=O)[O-]

conformer  shape                                                                     energy above the lowest (kcal/mol)
1          C1-C2-O3-C4 0°; C2-O3-C4-C5 180°; O3-C4-C5-C6 0°; C4-C5-N7-O8 2°          0.00
2          C1-C2-O3-C4 -6°; C2-O3-C4-C5 83°; O3-C4-C5-C6 3°; C4-C5-N7-O8 -1°         0.87
3          C1-C2-O3-C4 -2°; C2-O3-C4-C5 -177°; O3-C4-C5-C6 -110°; C4-C5-N7-O8 -166°  1.52
4          C1-C2-O3-C4 -165°; C2-O3-C4-C5 82°; O3-C4-C5-C6 1°; C4-C5-N7-O8 1°        1.85
5          C1-C2-O3-C4 -170°; C2-O3-C4-C5 -179°; O3-C4-C5-C6 1°; C4-C5-N7-O8 179°    2.29

C=COCC(=C)[SiH3]

conformer  shape                                                energy above the lowest (kcal/mol)
1          C1-C2-O3-C4 1°; C2-O3-C4-C5 178°; O3-C4-C5-C6 138°   0.00
2          C1-C2-O3-C4 -1°; C2-O3-C4-C5 75°; O3-C4-C5-C6 -147°  0.28
3          C1-C2-O3-C4 0°; C2-O3-C4-C5 180°; O3-C4-C5-C6 0°     0.32
4          C1-C2-O3-C4 -6°; C2-O3-C4-C5 82°; O3-C4-C5-C6 6°     0.82
5          C1-C2-O3-C4 173°; C2-O3-C4-C5 -80°; O3-C4-C5-C6 -4°  1.87

C=COCC(=C)c1ccc(C#N)cc1

conformer  shape                                                                   energy above the lowest (kcal/mol)
1          C1-C2-O3-C4 1°; C2-O3-C4-C5 176°; O3-C4-C5-C6 127°; C4-C5-C7-C8 155°    0.00
2          C1-C2-O3-C4 0°; C2-O3-C4-C5 -180°; O3-C4-C5-C6 -103°; C4-C5-C7-C8 153°  0.09
3          C1-C2-O3-C4 0°; C2-O3-C4-C5 179°; O3-C4-C5-C6 2°; C4-C5-C7-C8 -39°      0.41
4          C1-C2-O3-C4 -1°; C2-O3-C4-C5 -72°; O3-C4-C5-C6 143°; C4-C5-C7-C8 -31°   0.44
5          C1-C2-O3-C4 6°; C2-O3-C4-C5 -81°; O3-C4-C5-C6 -10°; C4-C5-C7-C8 -149°   0.92